# Computed bonds broken and formed (isolated molecules, 298.15 K, bond dissociation enthalpies in kJ/mol, machine-learned potential, ±2 kJ/mol)

COCCC(C)N=O + F -> CC(CCF)N=O + CO: ΔH 21.6 kJ/mol
  broken: C-O in COCCC(C)N=O 361.0, F-H in F 570.3
  formed: C-F in CC(CCF)N=O 471.6, O-H in CO 438.1

NCc1cc(S)[nH]n1 + CCl -> CSc1cc(CN)n[nH]1 + Cl: ΔH -26.5 kJ/mol
  broken: S-H in NCc1cc(S)[nH]n1 316.7, C-Cl in CCl 349.7
  formed: S-C in CSc1cc(CN)n[nH]1 261.8, H-Cl in Cl 431.1